**Computed geometry and vibrations (isolated molecules, Å, at the energy minimum)**

C[S@@](=O)[C@@H](CCCl)N=O, C4H8ClNO2S

17
C[S@@](=O)[C@@H](CCCl)N=O
H -0.39 -0.80 -3.31
H -1.14 -1.19 -0.99
Cl 1.50 0.53 -2.92
C -0.13 -0.10 -2.52
C -0.14 -0.78 -1.17
H 1.48 0.98 2.42
O -1.08 -1.39 1.74
S 0.29 -0.88 1.51
O -1.84 1.04 -0.20
H 0.72 -0.06 3.65
C 0.22 0.14 -0.03
H -0.81 0.75 -2.56
C 0.58 0.44 2.70
H 0.56 -1.62 -1.18
H 1.21 0.60 -0.13
N -0.74 1.24 0.25
H -0.28 1.10 2.73

Frequencies (harmonic, cm-1): 44, 54, 81, 115, 160, 192, 209, 266, 290, 348, 368, 398, 460, 642, 677, 697, 744, 775, 896, 951, 970, 990, 1046, 1107, 1128, 1154, 1194, 1245, 1311, 1338, 1353, 1396, 1452, 1468, 1471, 1500, 1576, 3054, 3059, 3095, 3105, 3116, 3155, 3169, 3177
Zero-point energy: 328.9 kJ/mol
Entropy at 298.15 K (vibrations below 60 cm^-1 counted as 60): 435.1 J/(mol K)
Rotational constants (GHz): 2.066, 0.642, 0.605

C[S@@](=O)[C@H](CCCl)N=O, C4H8ClNO2S

17
C[S@@](=O)[C@H](CCCl)N=O
S -0.66 -0.96 1.39
H 0.62 -1.46 3.29
Cl 0.51 2.56 -1.70
H -1.71 -0.35 -1.25
H 1.62 -1.55 1.82
O -1.53 0.09 1.98
H 0.07 0.54 -2.79
H 0.84 0.55 0.21
C -1.03 0.44 -0.92
C -0.53 1.18 -2.15
C 0.86 -0.99 2.35
O 1.91 -1.35 -0.74
C 0.09 -0.17 -0.11
H 1.18 0.04 2.51
H -1.35 1.58 -2.72
H -1.59 1.12 -0.27
N 0.71 -1.27 -0.89

Frequencies (harmonic, cm-1): 34, 40, 72, 107, 158, 214, 220, 273, 283, 316, 351, 406, 452, 566, 691, 700, 702, 827, 921, 951, 957, 1014, 1049, 1104, 1124, 1185, 1196, 1254, 1312, 1338, 1350, 1393, 1452, 1472, 1474, 1500, 1569, 3047, 3048, 3086, 3093, 3119, 3157, 3158, 3162
Zero-point energy: 328.3 kJ/mol
Entropy at 298.15 K (vibrations below 60 cm^-1 counted as 60): 437.3 J/(mol K)
Rotational constants (GHz): 1.671, 0.715, 0.604

FC(F)CO[SiH2]S, C2H6F2OSSi

13
FC(F)CO[SiH2]S
F 0.41 1.99 1.34
H -0.30 -2.31 -1.56
H -1.20 0.57 -0.02
H 2.01 -1.53 -1.59
H 0.48 0.40 2.53
Si 0.61 -1.17 -1.40
H 0.92 1.08 -2.67
S -0.08 0.21 -2.87
C -0.20 0.88 1.83
C -0.62 -0.02 0.70
F -1.31 1.29 2.49
H -1.25 -0.82 1.10
O 0.54 -0.56 0.11

Frequencies (harmonic, cm-1): 6, 52, 112, 135, 230, 238, 316, 392, 478, 522, 544, 577, 746, 808, 843, 916, 923, 961, 1117, 1138, 1163, 1190, 1289, 1354, 1410, 1468, 1507, 2261, 2308, 2699, 3038, 3092, 3115
Zero-point energy: 221.0 kJ/mol
Entropy at 298.15 K (vibrations below 60 cm^-1 counted as 60): 397.7 J/(mol K)
Rotational constants (GHz): 3.461, 0.769, 0.711

SCCc1cccs1, C6H8S2

16
SCCc1cccs1
H 1.68 1.34 0.09
H -2.85 0.77 -1.72
C 1.57 -0.23 1.56
H 1.39 -1.30 1.61
H -0.72 1.93 -0.66
H 2.56 -0.03 1.97
S 0.42 0.63 2.67
C -0.81 0.87 -0.84
C 1.50 0.26 0.11
S -0.28 -1.62 -0.95
C 0.19 -0.02 -0.54
H -2.51 -1.82 -1.92
H -0.69 0.30 2.01
H 2.31 -0.21 -0.45
C -1.81 -1.11 -1.52
C -1.96 0.24 -1.41

Frequencies (harmonic, cm-1): 31, 74, 158, 224, 247, 334, 394, 509, 560, 603, 661, 686, 709, 759, 782, 844, 868, 915, 941, 992, 1035, 1062, 1097, 1138, 1213, 1241, 1278, 1332, 1356, 1398, 1474, 1479, 1487, 1582, 2697, 3037, 3062, 3096, 3119, 3210, 3225, 3256
Zero-point energy: 324.0 kJ/mol
Entropy at 298.15 K (vibrations below 60 cm^-1 counted as 60): 382.8 J/(mol K)
Rotational constants (GHz): 2.758, 0.901, 0.816

C[S@@](=O)[C@H](CO)COc1ccccc1, C10H14O3S

28
C[S@@](=O)[C@H](CO)COc1ccccc1
H 1.55 3.45 -2.83
C 1.59 -2.13 1.55
C 0.33 -1.46 1.00
H 2.04 -0.78 2.82
O 2.50 -1.19 2.08
S -0.71 -0.84 2.37
C -0.53 3.20 -3.30
H -0.56 4.01 -4.00
O -0.51 0.03 -0.61
C -1.48 -2.41 2.80
C 0.70 1.83 -1.72
C 0.65 2.88 -2.64
C -1.67 2.45 -3.04
H 1.33 -2.88 2.29
C 0.67 -0.29 0.09
C -1.64 1.40 -2.13
O 0.23 -0.52 3.48
H 2.10 -2.64 0.73
H 1.03 0.56 0.68
H -0.27 -2.17 0.44
H -2.06 -2.22 3.69
H 1.63 1.61 -1.22
H -2.12 -2.72 1.98
H 1.47 -0.59 -0.60
H -2.60 2.68 -3.54
C -0.45 1.09 -1.48
H -0.71 -3.15 3.00
H -2.52 0.81 -1.92

Frequencies (harmonic, cm-1): 31, 37, 48, 84, 115, 160, 202, 211, 225, 244, 252, 275, 338, 376, 419, 436, 468, 515, 591, 608, 622, 651, 691, 702, 713, 765, 832, 835, 900, 927, 948, 952, 960, 978, 997, 1014, 1036, 1046, 1069, 1087, 1106, 1129, 1144, 1171, 1196, 1208, 1251, 1263, 1279, 1322, 1331, 1336, 1360, 1394, 1425, 1455, 1462, 1474, 1492, 1507, 1520, 1536, 1639, 1654, 3022, 3024, 3047, 3067, 3078, 3086, 3154, 3160, 3185, 3192, 3204, 3212, 3220, 3700
Zero-point energy: 600.3 kJ/mol
Entropy at 298.15 K (vibrations below 60 cm^-1 counted as 60): 497.4 J/(mol K)
Rotational constants (GHz): 1.327, 0.286, 0.257

O=C=C(CC(F)F)c1ccco1, C8H6F2O2

18
O=C=C(CC(F)F)c1ccco1
H 0.10 2.46 -3.12
H -1.94 0.63 0.22
C -1.24 0.89 -0.55
H 0.45 -2.49 1.18
C 0.63 -0.84 -0.20
H -1.04 -1.58 0.91
H -2.17 2.64 -1.61
C 0.33 -0.69 2.28
C -0.25 1.89 -2.28
C -0.05 0.28 -0.82
O 2.80 -1.66 -1.09
H 0.05 0.36 2.20
F -0.35 -1.23 3.32
C -1.36 1.95 -1.51
C 0.04 -1.49 1.03
F 1.65 -0.75 2.57
O 0.56 0.88 -1.87
C 1.79 -1.26 -0.68

Frequencies (harmonic, cm-1): 41, 54, 60, 85, 114, 195, 240, 334, 369, 445, 475, 519, 536, 577, 601, 675, 734, 738, 791, 871, 876, 898, 920, 1017, 1033, 1099, 1101, 1111, 1153, 1188, 1244, 1252, 1306, 1332, 1390, 1403, 1424, 1442, 1474, 1561, 1635, 2189, 3066, 3104, 3127, 3258, 3270, 3299
Zero-point energy: 332.7 kJ/mol
Entropy at 298.15 K (vibrations below 60 cm^-1 counted as 60): 439.6 J/(mol K)
Rotational constants (GHz): 1.344, 0.634, 0.470